Tautomeric equilibria (calculated, gas phase, 298.15 K, machine-learned potential, ±0.018 eV):

| tautomer A | tautomer B | ΔH (A to B) (eV) | ΔG (A to B) (eV) |
| --- | --- | --- | --- |
| COCN(C)C(=O)CBr | COCN(C)C(O)=CBr | 0.896 | 0.905 |